## Conformers (calculated, isolated molecules, atoms numbered as in the SMILES, hydrogens last, from a machine-learned potential, ±0.004 eV)

### CC(C)c1coc(O)n1

conformer,shape,relative energy (eV)
1,C1-C2-C4-C5 118°; O6-C7-O8-H18 180°,0.000
2,C1-C2-C4-C5 63°; O6-C7-O8-H18 -180°,0.086
3,C1-C2-C4-C5 -62°; O6-C7-O8-H18 -1°,0.180

### CC(C)c1coc(S(C)(=O)=O)n1

conformer,shape,relative energy (eV)
1,C1-C2-C4-C5 119°; O6-C7-S8-C9 -179°,0.000
2,C1-C2-C4-C5 118°; O6-C7-S8-C9 -180°,0.005
3,C1-C2-C4-C5 63°; O6-C7-S8-C9 179°,0.077
4,C1-C2-C4-C5 118°; O6-C7-S8-C9 0°,0.116

### CC(C)c1coc(S)n1

conformer,shape,relative energy (eV)
1,C1-C2-C4-C5 118°; O6-C7-S8-H18 179°,0.000
2,C1-C2-C4-C5 118°; O6-C7-S8-H18 -1°,0.017
3,C1-C2-C4-C5 -61°; O6-C7-S8-H18 -180°,0.078
4,C1-C2-C4-C5 -62°; O6-C7-S8-H18 -1°,0.097

### CC(C)c1cocn1

conformer,shape,relative energy (eV)
1,C1-C2-C4-C5 118°,0.000
2,C1-C2-C4-C5 62°,0.074